Proton affinities, computed (isolated molecules, 298.15 K, ±2 kJ/mol)

**NC(=O)CC(=O)OO[N+](=O)[O-]**

ion formed: atom; proton affinity (kJ/mol)
- NC(=[OH+])CC(=O)OO[N+](=O)[O-]: O; 852.7

**CC(=O)Oc1c[nH]c2cc(C(=O)O)ccc12**

- CC(=O)Oc1c[nH]c2cc(C(O)=[OH+])ccc12: O; 862.4
- CC(=[OH+])Oc1c[nH]c2cc(C(=O)O)ccc12: O; 837.2
- CC(=O)[OH+]c1c[nH]c2cc(C(=O)O)ccc12: O; 758.8

**C#CC1CC1N**

- C#CC1CC1[NH3+]: N; 904.9

**O=C(O)N1CCC(S)CC1**

- OC(=[OH+])N1CCC(S)CC1: O; 860.5
- O=C(O)N1CCC([SH2+])CC1: S; 793.7

**CC(=O)CC(C)=CS**

- CC(=[OH+])CC(C)=CS: O; 859.4

**CC(C)(C)C(=O)C=CC(O)C1CCC1**

- CC(C)(C)C(=[OH+])C=CC(O)C1CCC1: O; 915.5

**NCC(NC(=O)c1ccccc1)[N+](=O)[O-]**

- [NH3+]CC(NC(=O)c1ccccc1)[N+](=O)[O-]: N; 931.6
- NCC(NC(=[OH+])c1ccccc1)[N+](=O)[O-]: O; 911.6

**CCCC(=O)N(C)CC1CC1**

- CCCC(=[OH+])N(C)CC1CC1: O; 932.7

**C1=CC(c2cccs2)OOC1**

- C1=CC(c2cccs2)[OH+]OC1: O; 795.3
- C1=CC(c2cccs2)O[OH+]C1: O; 790.4

**C#CCNS(=O)(=O)CCl**

- C#CCNS(=O)(=[OH+])CCl: O; 784.4